A distorted molecule, calculated positions (bohr), relaxed positions (bohr), forces (hartree/bohr, ±0.00018) and work on the way back, half of force times distance (hartree). Atoms in the order of the SMILES, hydrogens last

CC(=O)/C=C/C=C/C=C\c1ccc(F)cc1

atom x y z x0 y0 z0 Fx Fy Fz work
C1 -2.129 3.178 -8.566 -2.129 3.178 -8.566 0.0002 0.0000 -0.0001 0.0000
C2 -4.645 3.737 -7.348 -4.645 3.737 -7.348 -0.0001 -0.0001 0.0001 0.0000
O3 -6.346 4.734 -8.536 -6.346 4.734 -8.536 0.0001 0.0000 0.0000 0.0000
C4 -5.040 3.069 -4.672 -5.040 3.069 -4.672 0.0006 -0.0003 0.0004 0.0000
C5 -3.302 1.937 -3.195 -3.302 1.937 -3.195 -0.0004 0.0005 -0.0008 0.0000
C6 -3.731 1.302 -0.581 -3.731 1.302 -0.581 0.0003 -0.0001 0.0006 0.0000
C7 -1.976 0.163 0.880 -1.976 0.163 0.880 -0.0006 0.0000 -0.0008 0.0000
C8 -2.438 -0.535 3.478 -2.438 -0.535 3.478 0.0033 -0.0009 -0.0005 0.0000
C9 -0.763 -1.569 5.097 -0.763 -1.569 5.097 0.0015 -0.0090 0.0051 0.0000
C10 1.934 -2.048 4.648 1.934 -2.048 4.648 -0.0279 0.1151 -0.0599 0.0000
C11 3.490 -0.348 3.351 3.490 -0.348 3.351 -0.0044 0.0285 -0.0137 0.0000
C12 6.037 -0.861 2.971 6.037 -0.861 2.971 0.0004 0.0034 -0.0023 0.0000
C13 7.019 -3.091 3.909 7.019 -3.091 3.909 0.0312 -0.0019 -0.0073 0.0000
F14 9.478 -3.597 3.543 9.478 -3.597 3.543 0.0032 0.0028 -0.0024 0.0000
C15 5.561 -4.803 5.243 5.561 -4.803 5.243 0.1398 -0.0057 -0.0343 0.0000
C16 3.375 -3.859 5.304 3.024 -4.253 5.618 -0.1777 -0.1783 0.1475 0.0895
H17 -0.622 4.206 -7.608 -0.622 4.206 -7.608 -0.0001 -0.0001 -0.0001 0.0000
H18 -2.210 3.754 -10.533 -2.210 3.754 -10.533 0.0001 0.0000 0.0000 0.0000
H19 -1.688 1.170 -8.451 -1.688 1.170 -8.451 -0.0001 0.0001 0.0000 0.0000
H20 -6.883 3.557 -3.928 -6.883 3.557 -3.928 -0.0003 0.0001 0.0001 0.0000
H21 -1.467 1.458 -3.970 -1.467 1.458 -3.970 0.0001 0.0000 0.0000 0.0000
H22 -5.556 1.779 0.220 -5.556 1.779 0.220 -0.0002 0.0000 0.0000 0.0000
H23 -0.165 -0.310 0.053 -0.165 -0.310 0.053 0.0004 -0.0001 -0.0002 0.0000
H24 -4.356 -0.271 4.145 -4.356 -0.271 4.145 0.0004 0.0003 0.0007 0.0000
H25 -1.466 -2.158 6.927 -1.466 -2.158 6.927 0.0009 -0.0008 0.0007 0.0000
H26 2.719 1.423 2.690 2.719 1.423 2.690 0.0022 0.0031 -0.0022 0.0000
H27 7.255 0.450 1.988 7.255 0.450 1.988 -0.0003 -0.0008 0.0005 0.0000
H28 6.411 -6.512 5.966 6.411 -6.512 5.966 -0.0107 0.0005 0.0029 0.0000
H29 1.857 -5.570 6.659 1.857 -5.570 6.659 0.0382 0.0438 -0.0343 0.0000

Sum of the work: 0.0895 hartree. Energy above the relaxed shape: 0.1048 hartree